**Computed conformers (gas phase, atoms numbered as in the SMILES, hydrogens last, machine-learned potential, ±0.1 kcal/mol)**

O=S(=O)(c1nc(Cl)c(CCO)c(B(O)O)c1Br)[C@@H]1CC[C@H]1Br

| conformer | shape | energy above the lowest (kcal/mol) |
| --- | --- | --- |
| 1 | O1-S2-C4-N5 113°; C6-C8-C9-C10 79°; C8-C9-C10-O11 59°; C9-C10-O11-H27 -177°; C8-C12-B13-O14 59°; hydrogen bond O14-H···O11 1.82 Å | 0.00 |
| 2 | O1-S2-C4-N5 142°; C6-C8-C9-C10 83°; C8-C9-C10-O11 -178°; C9-C10-O11-H27 -67°; C8-C12-B13-O14 98° | 3.69 |
| 3 | O1-S2-C4-N5 4°; C6-C8-C9-C10 100°; C8-C9-C10-O11 -60°; C9-C10-O11-H27 175°; C8-C12-B13-O14 -69° | 4.37 |
| 4 | O1-S2-C4-N5 -116°; C6-C8-C9-C10 84°; C8-C9-C10-O11 179°; C9-C10-O11-H27 177°; C8-C12-B13-O14 86° | 6.04 |
| 5 | O1-S2-C4-N5 116°; C6-C8-C9-C10 -96°; C8-C9-C10-O11 62°; C9-C10-O11-H27 -171°; C8-C12-B13-O14 85° | 7.73 |

CSc1nc(NC(=O)c2c[nH]c3c2CC[C@@H](/C=N/O)N3)ccc1S

| conformer | shape | energy above the lowest (kcal/mol) |
| --- | --- | --- |
| 1 | C1-S2-C3-N4 3°; N4-C5-N6-C7 -176°; C5-N6-C7-O8 3°; N6-C7-C9-C10 17°; C15-C16-C17-N18 111° | 0.00 |
| 2 | C1-S2-C3-N4 -2°; N4-C5-N6-C7 -176°; C5-N6-C7-O8 2°; N6-C7-C9-C10 18°; C15-C16-C17-N18 -123° | 1.14 |
| 3 | C1-S2-C3-N4 -2°; N4-C5-N6-C7 178°; C5-N6-C7-O8 3°; N6-C7-C9-C10 9°; C15-C16-C17-N18 -125° | 1.22 |
| 4 | C1-S2-C3-N4 -3°; N4-C5-N6-C7 176°; C5-N6-C7-O8 -3°; N6-C7-C9-C10 -17°; C15-C16-C17-N18 -125° | 1.24 |
| 5 | C1-S2-C3-N4 2°; N4-C5-N6-C7 -180°; C5-N6-C7-O8 2°; N6-C7-C9-C10 12°; C15-C16-C17-N18 134° | 2.21 |

CSc1nc(NC(=O)c2c[nH]c3c2CC[C@@H](/C=N\O)N3)ccc1S

| conformer | shape | energy above the lowest (kcal/mol) |
| --- | --- | --- |
| 1 | C1-S2-C3-N4 2°; N4-C5-N6-C7 180°; C5-N6-C7-O8 -2°; N6-C7-C9-C10 171°; C15-C16-C17-N18 -82° | 0.00 |
| 2 | C1-S2-C3-N4 2°; N4-C5-N6-C7 -178°; C5-N6-C7-O8 -3°; N6-C7-C9-C10 -8°; C15-C16-C17-N18 -174°; hydrogen bond N20-H···O19 2.20 Å | 0.14 |
| 3 | C1-S2-C3-N4 104°; N4-C5-N6-C7 -176°; C5-N6-C7-O8 0°; N6-C7-C9-C10 -169°; C15-C16-C17-N18 -82° | 4.04 |
| 4 | C1-S2-C3-N4 91°; N4-C5-N6-C7 -175°; C5-N6-C7-O8 3°; N6-C7-C9-C10 18°; C15-C16-C17-N18 73°; hydrogen bond N20-H···O19 2.08 Å | 5.30 |

[N-]=[N+]=C[C@@H]1CCC[C@H](C(N)=O)C1

| conformer | shape | energy above the lowest (kcal/mol) |
| --- | --- | --- |
| 1 | N2-C3-C4-C5 -128°; C7-C8-C9-N10 122°; C8-C9-N10-H22 179°; C3 on C4 equatorial; C9 on C8 equatorial | 0.00 |
| 2 | N2-C3-C4-C5 -8°; C7-C8-C9-N10 115°; C8-C9-N10-H22 -180°; C3 on C4 equatorial; C9 on C8 equatorial | 0.13 |
| 3 | N2-C3-C4-C5 5°; C7-C8-C9-N10 124°; C8-C9-N10-H22 -7°; C3 on C4 equatorial; C9 on C8 equatorial | 0.13 |
| 4 | N2-C3-C4-C5 128°; C7-C8-C9-N10 127°; C8-C9-N10-H22 179°; C3 on C4 equatorial; C9 on C8 equatorial | 0.27 |
| 5 | N2-C3-C4-C5 -148°; C7-C8-C9-N10 156°; C8-C9-N10-H22 1° | 5.86 |

O/N=C(/Cl)CC(F)F

| conformer | shape | energy above the lowest (kcal/mol) |
| --- | --- | --- |
| 1 | H9-O1-N2-C3 -177°; N2-C3-C5-C6 -79°; C3-C5-C6-F7 -65° | 0.00 |
| 2 | H9-O1-N2-C3 -179°; N2-C3-C5-C6 114°; C3-C5-C6-F7 180° | 0.27 |
| 3 | H9-O1-N2-C3 -180°; N2-C3-C5-C6 97°; C3-C5-C6-F7 -55° | 1.70 |

Cc1cc(CN[C@@H]2CCc3ccccc32)ccn1

| conformer | shape | energy above the lowest (kcal/mol) |
| --- | --- | --- |
| 1 | C3-C4-C5-N6 42°; C4-C5-N6-C7 -175°; C5-N6-C7-C8 -61° | 0.00 |
| 2 | C3-C4-C5-N6 -134°; C4-C5-N6-C7 178°; C5-N6-C7-C8 -178° | 0.63 |
| 3 | C3-C4-C5-N6 147°; C4-C5-N6-C7 -74°; C5-N6-C7-C8 -70° | 0.76 |
| 4 | C3-C4-C5-N6 -41°; C4-C5-N6-C7 -179°; C5-N6-C7-C8 -73° | 1.08 |
| 5 | C3-C4-C5-N6 67°; C4-C5-N6-C7 173°; C5-N6-C7-C8 -177° | 1.11 |